Geometry, calculated (gas phase, Å, at the energy minimum)

C=C[C@H](Cl)C[C@@H](C=C)c1ccc(C#N)cc1, C14H14ClN:

Rotational constants (GHz): 0.615, 0.277, 0.236

30
C=C[C@H](Cl)C[C@@H](C=C)c1ccc(C#N)cc1
C 0.915 -1.549 2.130
C -2.414 2.569 0.869
H -1.371 0.215 -2.078
C 0.596 -3.963 2.407
H -1.628 3.259 1.146
H -3.428 2.839 1.125
N 0.868 -4.963 2.925
H 1.676 -1.576 2.897
C 0.749 0.501 -2.147
C 2.868 1.167 -1.036
C 1.810 1.482 -1.781
C -0.751 1.000 -0.153
H 3.613 1.905 -0.778
C -1.044 -1.498 0.157
C -0.724 -2.697 0.775
H -1.806 -1.490 -0.610
C 0.260 -2.725 1.765
H -0.049 1.756 0.205
H -0.878 1.897 -2.107
H 1.094 0.556 1.784
H -1.227 -3.612 0.496
C 0.583 -0.356 1.503
H -2.944 0.752 -0.027
C -0.639 0.921 -1.684
C -0.395 -0.312 0.512
C -2.138 1.430 0.237
Cl 0.713 0.328 -3.942
H 3.015 0.158 -0.673
H 1.002 -0.486 -1.766
H 1.672 2.492 -2.151

C=C[C@H](Cl)C[C@H](C=C)c1ccc(OC)cc1, C14H17ClO:

Rotational constants (GHz): 0.656, 0.268, 0.233

33
C=C[C@H](Cl)C[C@H](C=C)c1ccc(OC)cc1
H 2.477 -3.080 3.606
H -4.382 3.011 -1.023
C 0.599 0.481 -3.704
C 1.438 -1.112 1.961
C 1.249 0.448 -2.541
H 1.920 0.850 1.247
Cl -0.147 3.315 0.692
H -0.368 -1.581 -1.420
O 0.735 -3.375 2.519
C 0.131 -2.467 0.455
C -0.671 1.517 -1.296
H 1.259 -4.187 4.276
C -2.607 2.546 -0.006
C 1.422 -0.083 1.016
H 1.409 1.686 -0.843
H -0.670 2.343 -2.009
H -1.145 1.215 0.778
C 0.775 -0.225 -0.204
C 0.730 0.910 -1.206
C -1.214 2.005 0.031
C 0.131 -1.439 -0.470
H -2.985 2.900 0.946
H -3.044 2.282 -2.060
C 0.788 -2.308 1.678
C -3.380 2.614 -1.088
H -0.363 -3.406 0.252
H 0.995 -2.432 4.350
H -0.404 0.872 -3.796
H -1.364 0.757 -1.667
H 2.253 0.037 -2.517
H 1.955 -0.963 2.896
H 1.068 0.117 -4.607
C 1.409 -3.248 3.755